Calculated conformers of NCCNc1cccc(Cc2ccccc2)c1 (isolated molecules, atoms numbered as in the SMILES, hydrogens last, ±0.1 kcal/mol)

| conformer | shape | energy above the lowest (kcal/mol) |
| --- | --- | --- |
| 1 | H18-N1-C2-C3 -170°; N1-C2-C3-N4 58°; C2-C3-N4-C5 -172°; C3-N4-C5-C6 -20°; C8-C9-C10-C11 -121° | 0.00 |
| 2 | H18-N1-C2-C3 -170°; N1-C2-C3-N4 57°; C2-C3-N4-C5 -170°; C3-N4-C5-C6 161°; C8-C9-C10-C11 59° | 0.07 |
| 3 | H18-N1-C2-C3 -169°; N1-C2-C3-N4 57°; C2-C3-N4-C5 -171°; C3-N4-C5-C6 161°; C8-C9-C10-C11 -54° | 0.12 |
| 4 | H18-N1-C2-C3 -72°; N1-C2-C3-N4 -58°; C2-C3-N4-C5 173°; C3-N4-C5-C6 20°; C8-C9-C10-C11 105° | 0.17 |
| 5 | H18-N1-C2-C3 -80°; N1-C2-C3-N4 53°; C2-C3-N4-C5 59°; C3-N4-C5-C6 34°; C8-C9-C10-C11 -112° | 0.98 |